Computed isomers of C3H7FO3S (isolated molecules, 298.15 K, from a machine-learned potential, ±1.5 kJ/mol)

isomer	enthalpy above the lowest of these (kJ/mol)
CS(=O)(=O)OCCF	0
CS(=O)(=O)[C@H](F)CO	28
CS(=O)(=O)COCF	38